## Conformers of C=CO[C@H](/C=C/[N+](=O)[O-])c1ccc(C#N)cc1 (computed, isolated molecules, atoms numbered as in the SMILES, hydrogens last, machine-learned potential, ±0.1 kcal/mol)

| conformer | shape | relative energy (kcal/mol) |
| --- | --- | --- |
| 1 | C1-C2-O3-C4 -3°; C2-O3-C4-C5 -165°; O3-C4-C5-C6 -2°; C5-C6-N7-O8 -2°; O3-C4-C10-C11 -147° | 0.00 |
| 2 | C1-C2-O3-C4 -3°; C2-O3-C4-C5 -162°; O3-C4-C5-C6 -131°; C5-C6-N7-O8 -179°; O3-C4-C10-C11 -150° | 0.85 |
| 3 | C1-C2-O3-C4 -4°; C2-O3-C4-C5 -166°; O3-C4-C5-C6 128°; C5-C6-N7-O8 -180°; O3-C4-C10-C11 29° | 1.01 |
| 4 | C1-C2-O3-C4 7°; C2-O3-C4-C5 -81°; O3-C4-C5-C6 -7°; C5-C6-N7-O8 -2°; O3-C4-C10-C11 31° | 1.15 |
| 5 | C1-C2-O3-C4 -173°; C2-O3-C4-C5 -172°; O3-C4-C5-C6 -2°; C5-C6-N7-O8 178°; O3-C4-C10-C11 38° | 1.43 |